Electron affinities of radicals (computed, gas phase, 298.15 K, from a machine-learned potential, ±0.5 kcal/mol)

{"radical": "O=C([CH]CO)c1ccccc1", "anion": "O=C([CH-]CO)c1ccccc1", "electron_affinity_kcal_per_mol": 55.0}
{"radical": "[O]CCC(=O)c1ccccc1", "anion": "O=C(CC[O-])c1ccccc1", "electron_affinity_kcal_per_mol": 55.9}